**Conformers (computed, isolated molecules, atoms numbered as in the SMILES, hydrogens last, machine-learned potential, ±0.4 kJ/mol)**

**COC(=O)CNC(=O)OCC(C)C**

| conformer | shape | relative energy (kJ/mol) |
| --- | --- | --- |
| 1 | C1-O2-C3-O4 0°; O2-C3-C5-N6 -180°; C3-C5-N6-C7 -180°; C5-N6-C7-O8 1°; N6-C7-O9-C10 -178° | 0.00 |
| 2 | C1-O2-C3-O4 0°; O2-C3-C5-N6 174°; C3-C5-N6-C7 -80°; C5-N6-C7-O8 -17°; N6-C7-O9-C10 175° | 1.26 |
| 3 | C1-O2-C3-O4 -1°; O2-C3-C5-N6 180°; C3-C5-N6-C7 156°; C5-N6-C7-O8 9°; N6-C7-O9-C10 -179° | 1.26 |
| 4 | C1-O2-C3-O4 0°; O2-C3-C5-N6 -173°; C3-C5-N6-C7 77°; C5-N6-C7-O8 17°; N6-C7-O9-C10 -178° | 2.05 |
| 5 | C1-O2-C3-O4 0°; O2-C3-C5-N6 -179°; C3-C5-N6-C7 -177°; C5-N6-C7-O8 -3°; N6-C7-O9-C10 177° | 2.57 |

**CO[C@@H]1CCCC[C@@H]1Br**

| conformer | shape | relative energy (kJ/mol) |
| --- | --- | --- |
| 1 | C1-O2-C3-C4 -176°; O2 on C3 equatorial; Br9 on C8 axial | 0.00 |
| 2 | C1-O2-C3-C4 -88°; O2 on C3 axial; Br9 on C8 equatorial | 1.59 |
| 3 | C1-O2-C3-C4 -70°; O2 on C3 equatorial; Br9 on C8 axial | 4.07 |
| 4 | C1-O2-C3-C4 -89° | 25.45 |
| 5 | C1-O2-C3-C4 -172° | 27.56 |